# Conformers, computed (gas phase, atoms numbered as in the SMILES, hydrogens last, ±0.1 kcal/mol)

## CC(=O)NC/C(O)=C\CN

conformer: shape | relative energy (kcal/mol)
- 1: C1-C2-N4-C5 -177°; C2-N4-C5-C6 73°; N4-C5-C6-O7 -81°; C5-C6-O7-H17 19°; C6-C8-C9-N10 -63°; hydrogen bond O7-H···O3 1.89 Å | 0.00
- 2: C1-C2-N4-C5 -177°; C2-N4-C5-C6 -77°; N4-C5-C6-O7 64°; C5-C6-O7-H17 -3°; C6-C8-C9-N10 -67°; hydrogen bond O7-H···O3 1.82 Å | 1.98
- 3: C1-C2-N4-C5 173°; C2-N4-C5-C6 -83°; N4-C5-C6-O7 -67°; C5-C6-O7-H17 175°; C6-C8-C9-N10 -108°; hydrogen bond N10-H···O3 2.27 Å | 2.59
- 4: C1-C2-N4-C5 178°; C2-N4-C5-C6 78°; N4-C5-C6-O7 -68°; C5-C6-O7-H17 7°; C6-C8-C9-N10 116°; hydrogen bond O7-H···O3 1.84 Å | 2.63
- 5: C1-C2-N4-C5 -178°; C2-N4-C5-C6 -79°; N4-C5-C6-O7 65°; C5-C6-O7-H17 -3°; C6-C8-C9-N10 119°; hydrogen bond O7-H···O3 1.83 Å | 2.90

## C[Si](C)(C)[C@](O)(c1ccccc1)c1csnn1

- 1: C1-Si2-C5-O6 50°; Si2-C5-O6-H27 -162°; Si2-C5-C7-C8 89°; Si2-C5-C13-C14 -118° | 0.00
- 2: C1-Si2-C5-O6 70°; Si2-C5-O6-H27 78°; Si2-C5-C7-C8 114°; Si2-C5-C13-C14 112°; hydrogen bond O6-H···N17 2.26 Å | 0.39
- 3: C1-Si2-C5-O6 -67°; Si2-C5-O6-H27 -50°; Si2-C5-C7-C8 -72°; Si2-C5-C13-C14 -127° | 0.51
- 4: C1-Si2-C5-O6 -65°; Si2-C5-O6-H27 158°; Si2-C5-C7-C8 -85°; Si2-C5-C13-C14 37°; hydrogen bond O6-H···N17 2.13 Å | 0.82

## CC(=O)Oc1coc(CO)n1

- 1: C1-C2-O4-C5 180°; C2-O4-C5-C6 0°; O7-C8-C9-O10 179°; C8-C9-O10-H18 0°; hydrogen bond O10-H···N11 2.16 Å | 0.00
- 2: C1-C2-O4-C5 180°; C2-O4-C5-C6 0°; O7-C8-C9-O10 52°; C8-C9-O10-H18 -61° | 1.28
- 3: C1-C2-O4-C5 -174°; C2-O4-C5-C6 -108°; O7-C8-C9-O10 -175°; C8-C9-O10-H18 -13°; hydrogen bond O10-H···N11 2.18 Å | 2.21
- 4: C1-C2-O4-C5 178°; C2-O4-C5-C6 0°; O7-C8-C9-O10 -66°; C8-C9-O10-H18 172° | 2.60